One bond to hydrogen stretched or pressed: computed positions (Å) and forces (eV/Å, ±0.009); atoms in the order of the SMILES, hydrogens last

| molecule | bond | relaxed length (Å) | length (Å) | force on H, away from its neighbour (eV/Å) | energy above the relaxed shape (eV) |
| --- | --- | --- | --- | --- | --- |
| CCC=C=C[S@](C)=O | C2–H12 | 1.090 | 1.417 | -4.425 | 0.984 |
| O=[N+]([O-])OCCc1ccc(F)cc1 | C5–H14 | 1.087 | 0.957 | 6.461 | 0.370 |
| C=C(/C=C/C1CCC1)CCl | C7–H18 | 1.088 | 0.958 | 6.429 | 0.371 |
| C#C[C@H](C=C)OC/C=C/F | C9–H19 | 1.081 | 1.298 | -4.236 | 0.563 |
| C=C(C)CN(C=O)CCCO | C3–H14 | 1.091 | 1.004 | 3.674 | 0.147 |
| CCC(=O)NCCC(=O)O | O10–H21 | 0.965 | 0.888 | 5.188 | 0.186 |
| CN(C)CCC[SiH3] | C3–H11 | 1.087 | 1.413 | -4.558 | 1.005 |

**CCC=C=C[S@](C)=O**

atom x y z Fx Fy Fz
C1 -1.356 -0.201 -2.709 0.296 0.195 0.011
C2 -0.195 -0.919 -2.028 2.698 2.213 0.264
C3 -0.577 -1.406 -0.658 0.292 0.249 0.035
C4 -0.001 -1.015 0.449 0.002 -0.008 0.043
C5 0.548 -0.573 1.549 -0.026 -0.025 -0.045
S6 -0.145 0.851 2.372 0.010 0.018 -0.001
C7 1.342 1.857 2.256 -0.017 -0.003 -0.035
O8 -0.287 0.507 3.804 -0.007 -0.005 0.011
H9 -2.222 -0.857 -2.792 0.011 -0.076 0.031
H10 -1.077 0.119 -3.712 -0.014 -0.009 0.025
H11 -1.653 0.676 -2.137 -0.015 0.006 -0.002
H12 0.926 -0.059 -1.926 -3.475 -2.722 -0.311
H13 0.109 -1.776 -2.632 0.254 0.178 0.006
H14 -1.395 -2.115 -0.586 -0.020 -0.010 -0.058
H15 1.384 -1.050 2.048 0.003 0.002 -0.001
H16 2.151 1.335 2.762 0.014 -0.010 0.010
H17 1.579 2.031 1.208 -0.005 0.004 0.007
H18 1.127 2.795 2.761 -0.002 0.002 0.011

**O=[N+]([O-])OCCc1ccc(F)cc1**

atom x y z Fx Fy Fz
O1 -0.823 -2.463 -2.447 0.006 0.013 0.044
N2 0.237 -2.392 -3.020 0.065 0.016 0.031
O3 0.539 -2.779 -4.111 -0.010 0.003 -0.006
O4 1.307 -1.784 -2.345 0.049 -0.015 -0.143
C5 0.945 -1.237 -1.062 3.453 4.095 -3.055
C6 0.249 0.108 -1.186 0.086 0.103 -0.042
C7 -0.091 0.636 0.181 -0.001 0.006 0.029
C8 -1.271 0.242 0.813 0.011 -0.019 -0.038
C9 -1.582 0.683 2.093 -0.016 0.013 0.039
C10 -0.690 1.524 2.734 0.024 0.018 0.003
F11 -0.983 1.960 3.970 -0.003 -0.006 -0.008
C12 0.490 1.937 2.144 -0.027 -0.021 -0.002
C13 0.782 1.483 0.862 -0.014 -0.008 -0.018
H14 0.409 -1.868 -0.582 -3.640 -4.269 3.205
H15 1.910 -1.136 -0.569 0.024 0.066 -0.044
H16 -0.658 -0.011 -1.776 0.000 -0.006 -0.004
H17 0.906 0.801 -1.712 -0.029 -0.001 0.008
H18 -1.959 -0.413 0.295 0.003 0.007 0.005
H19 -2.495 0.392 2.590 0.010 -0.001 -0.006
H20 1.154 2.599 2.677 0.005 0.003 0.007
H21 1.699 1.801 0.384 0.005 0.002 -0.004

**C=C(/C=C/C1CCC1)CCl**

atom x y z Fx Fy Fz
C1 -3.462 1.176 0.766 -0.017 -0.047 -0.027
C2 -2.507 0.372 0.274 -0.024 0.019 0.020
C3 -1.094 0.707 0.418 0.042 -0.004 -0.012
C4 -0.068 -0.019 -0.049 -0.050 0.027 0.017
C5 1.360 0.345 0.111 0.028 0.003 0.024
C6 2.274 0.345 -1.142 -0.041 -0.069 -0.035
C7 3.405 -0.240 -0.271 -3.456 -4.473 -2.427
C8 2.323 -0.706 0.726 -0.050 -0.088 -0.049
C9 -2.901 -0.869 -0.460 0.030 -0.013 -0.028
Cl10 -2.527 -2.356 0.480 -0.004 0.007 -0.002
H11 -3.208 2.090 1.283 0.010 0.020 0.016
H12 -4.510 0.933 0.661 0.018 0.011 0.003
H13 -0.882 1.627 0.953 -0.002 -0.003 0.000
H14 -0.261 -0.954 -0.566 0.002 -0.014 -0.007
H15 1.456 1.293 0.644 -0.011 -0.002 -0.010
H16 2.440 1.296 -1.643 0.008 0.002 -0.002
H17 1.919 -0.386 -1.869 -0.014 0.013 -0.005
H18 3.949 0.453 0.104 3.628 4.668 2.526
H19 4.049 -0.996 -0.713 -0.069 -0.080 -0.043
H20 2.530 -0.635 1.791 0.006 0.007 0.005
H21 1.979 -1.714 0.495 -0.009 0.017 0.015
H22 -3.969 -0.889 -0.645 -0.017 0.002 0.002
H23 -2.367 -0.968 -1.403 -0.010 -0.002 0.021

**C#C[C@H](C=C)OC/C=C/F**

atom x y z Fx Fy Fz
C1 -1.902 0.759 1.902 -0.018 -0.005 0.023
C2 -1.196 0.918 0.938 0.033 0.009 -0.036
C3 -0.309 1.095 -0.221 -0.012 -0.001 0.031
C4 -1.024 1.548 -1.460 -0.048 0.004 0.030
C5 -2.311 1.874 -1.527 0.030 -0.005 0.003
O6 0.368 -0.106 -0.553 0.006 -0.012 -0.022
C7 1.272 -0.524 0.460 -0.007 0.023 0.001
C8 2.038 -1.692 -0.052 -0.171 0.076 0.190
C9 1.940 -2.876 0.529 -2.083 -1.136 2.992
F10 2.633 -3.938 0.094 -0.198 0.167 0.184
H11 -2.528 0.621 2.749 -0.004 0.000 0.001
H12 0.440 1.854 0.048 0.002 0.004 -0.001
H13 -0.389 1.600 -2.334 0.018 0.001 -0.029
H14 -2.951 1.816 -0.658 0.000 0.001 -0.001
H15 -2.748 2.206 -2.457 -0.001 -0.001 -0.003
H16 1.948 0.305 0.701 0.006 -0.002 -0.004
H17 0.726 -0.788 1.371 0.016 -0.015 -0.013
H18 2.675 -1.564 -0.916 0.011 -0.048 0.001
H19 1.195 -3.155 1.555 2.423 0.942 -3.345

**C=C(C)CN(C=O)CCCO**

atom x y z Fx Fy Fz
C1 2.422 -0.040 1.235 0.051 -0.023 -0.007
C2 1.518 0.925 1.391 0.002 -0.049 0.048
C3 1.840 2.264 1.982 0.609 -2.498 2.320
C4 0.070 0.752 1.003 -0.007 0.037 -0.029
N5 -0.226 -0.449 0.257 -0.011 -0.014 0.021
C6 -0.748 -1.529 0.868 0.010 -0.012 -0.021
O7 -1.028 -2.584 0.318 -0.005 0.008 0.007
C8 0.093 -0.490 -1.165 0.013 -0.019 -0.028
C9 -1.032 0.042 -2.044 0.001 0.010 0.001
C10 -2.312 -0.776 -1.934 0.001 0.016 -0.028
O11 -2.113 -2.131 -2.269 -0.002 -0.008 -0.010
H12 3.450 0.111 1.536 -0.033 -0.005 -0.002
H13 2.161 -0.997 0.805 -0.002 -0.002 -0.006
H14 1.662 2.997 1.320 -0.651 2.678 -2.430
H15 2.882 2.319 2.286 0.009 -0.050 0.046
H16 1.216 2.463 2.856 0.025 -0.058 0.036
H17 -0.249 1.618 0.412 0.004 -0.026 0.017
H18 -0.545 0.762 1.906 -0.004 0.005 0.009
H19 -0.906 -1.376 1.945 -0.002 0.001 0.009
H20 0.305 -1.526 -1.424 -0.005 0.017 0.006
H21 1.003 0.088 -1.314 0.002 0.006 0.000
H22 -0.687 0.024 -3.079 -0.006 -0.006 0.019
H23 -1.247 1.084 -1.788 -0.001 -0.002 -0.005
H24 -3.052 -0.379 -2.628 0.003 -0.002 0.005
H25 -2.729 -0.684 -0.926 -0.004 0.002 0.012
H26 -1.732 -2.554 -1.488 0.007 -0.009 0.013

**CCC(=O)NCCC(=O)O**

atom x y z Fx Fy Fz
C1 -2.721 0.783 -1.320 -0.019 0.001 0.002
C2 -2.199 -0.481 -0.653 0.000 0.004 -0.023
C3 -0.713 -0.653 -0.887 -0.017 -0.015 0.007
O4 -0.197 -0.453 -1.975 0.009 0.002 0.009
N5 0.004 -1.081 0.185 0.018 0.008 -0.032
C6 1.444 -1.198 0.109 -0.003 -0.020 -0.020
C7 2.139 0.143 0.279 -0.016 0.003 0.020
C8 1.882 0.733 1.636 0.007 -0.089 -0.157
O9 1.233 0.219 2.513 0.035 0.054 0.002
O10 2.468 1.936 1.784 1.060 -1.682 -4.636
H11 -3.802 0.857 -1.215 0.020 -0.007 0.001
H12 -2.469 0.775 -2.377 0.001 0.005 -0.008
H13 -2.274 1.671 -0.874 -0.001 0.002 0.000
H14 -2.418 -0.482 0.415 -0.008 0.000 0.018
H15 -2.688 -1.358 -1.081 0.005 0.002 0.004
H16 -0.411 -1.037 1.098 -0.007 0.000 0.017
H17 1.693 -1.608 -0.867 -0.007 0.006 0.025
H18 1.768 -1.893 0.880 0.004 0.003 -0.011
H19 1.794 0.846 -0.479 0.002 -0.001 0.010
H20 3.218 0.049 0.151 0.003 0.000 0.002
H21 2.270 2.212 2.604 -1.086 1.726 4.772

**CN(C)CCC[SiH3]**

atom x y z Fx Fy Fz
C1 1.854 1.112 0.106 0.122 -0.070 0.049
N2 0.771 0.182 0.364 -0.259 -0.311 0.144
C3 1.218 -0.880 1.245 -2.706 -2.233 0.538
C4 -0.415 0.853 0.883 -0.051 0.014 0.046
C5 -1.661 0.041 0.575 -0.035 -0.014 -0.017
C6 -1.849 -0.145 -0.931 0.017 0.038 0.002
Si7 -0.406 -0.876 -1.899 -0.003 -0.046 -0.011
H8 2.696 0.575 -0.329 -0.001 0.018 -0.003
H9 2.200 1.614 1.022 -0.002 0.010 -0.007
H10 1.526 1.869 -0.604 -0.023 -0.019 -0.005
H11 0.169 -1.796 1.485 3.451 2.884 -0.750
H12 1.567 -0.489 2.212 -0.260 -0.178 0.056
H13 2.035 -1.425 0.773 -0.216 -0.185 0.013
H14 -0.323 1.050 1.961 -0.001 0.000 -0.013
H15 -0.496 1.821 0.383 0.007 -0.005 -0.007
H16 -1.596 -0.934 1.062 -0.029 0.066 -0.029
H17 -2.528 0.544 1.009 0.004 0.018 0.002
H18 -2.094 0.818 -1.392 -0.004 -0.008 -0.002
H19 -2.709 -0.789 -1.122 -0.011 -0.014 0.007
H20 0.604 0.095 -2.363 -0.004 0.012 0.002
H21 0.216 -2.042 -1.238 0.000 0.015 -0.009
H22 -1.022 -1.409 -3.145 0.002 0.009 -0.007